Proton affinities (calculated, isolated molecules, 298.15 K, machine-learned potential, ±0.02 eV):

N#CC1CC([N+](=O)[O-])CO1

ion formed: atom, proton affinity (eV)
- [NH+]#CC1CC([N+](=O)[O-])CO1: N, 8.184
- N#CC1CC([N+](=O)[O-])C[OH+]1: O, 7.693

CC#CCOO

- CC#CC[OH+]O: O, 7.796
- CC#CCO[OH2+]: O, 7.670

CC(=O)Nc1cc(NC(C)=O)on1

- CC(=O)Nc1cc(NC(C)=O)o[nH+]1: N, 9.670
- CC(=O)Nc1cc(NC(C)=[OH+])on1: O, 9.002